# Reaction thermochemistry, computed (isolated molecules, 298.15 K, ±3 kJ/mol)

reaction: type | ΔH (kJ/mol)
C#CCC(O)(O)C1CO1 + ClCl = C#CC(Cl)C(O)(O)C1CO1 + Cl: chlorination of a saturated carbon | -103.1
C#CCC(O)(O)C1CO1 = C#CCC(O)=C1CO1 + O: loss of water | 122.5
c1snc2c1CC2 + ClCl = ClC1Cc2nscc21 + Cl: chlorination of a saturated carbon | -119.0
c1snc2c1CC2 + O[N+](=O)[O-] = O=[N+]([O-])c1snc2c1CC2 + O: nitration of the aromatic ring with nitric acid | -98.7
CNc1ccncc1O + O[N+](=O)[O-] = CNc1cc([N+](=O)[O-])ncc1O + O: nitration of the aromatic ring with nitric acid | -128.6
CNc1ccncc1O + ClCl = CNc1ccnc(Cl)c1O + Cl: chlorination of the aromatic ring | -140.1